Heats of reaction, computed (isolated molecules, 298.15 K, ±0.8 kcal/mol)

reaction	ΔH (kcal/mol)
CS(=O)(=O)N1C(=O)CC(=O)NC1=O + chlorine, ClCl = O=C1CC(=O)N(S(=O)(=O)CCl)C(=O)N1 + hydrogen chloride, Cl	-21.2
CS(=O)(=O)N1C(=O)CC(=O)NC1=O + chlorine, ClCl = CS(=O)(=O)N1C(=O)NC(=O)C(Cl)C1=O + hydrogen chloride, Cl	-20.5